# Conformers, calculated (isolated molecules, atoms numbered as in the SMILES, hydrogens last, machine-learned potential, ±0.1 kcal/mol)

## C=CC/C=C/[C@H](O)Cl

conformer,shape,energy above the lowest (kcal/mol)
1,C1-C2-C3-C4 -116°; C2-C3-C4-C5 -113°; C4-C5-C6-O7 -8°; C5-C6-O7-H17 -55°,0.00
2,C1-C2-C3-C4 -118°; C2-C3-C4-C5 -117°; C4-C5-C6-O7 -128°; C5-C6-O7-H17 -178°,0.10
3,C1-C2-C3-C4 118°; C2-C3-C4-C5 119°; C4-C5-C6-O7 -8°; C5-C6-O7-H17 -55°,0.13
4,C1-C2-C3-C4 -9°; C2-C3-C4-C5 120°; C4-C5-C6-O7 -8°; C5-C6-O7-H17 -55°,0.17
5,C1-C2-C3-C4 120°; C2-C3-C4-C5 -122°; C4-C5-C6-O7 -11°; C5-C6-O7-H17 -55°,0.46

## C=CC/C=C\[C@H](O)Cl

conformer,shape,energy above the lowest (kcal/mol)
1,C1-C2-C3-C4 -6°; C2-C3-C4-C5 79°; C4-C5-C6-O7 -4°; C5-C6-O7-H17 -54°,0.00
2,C1-C2-C3-C4 13°; C2-C3-C4-C5 -97°; C4-C5-C6-O7 -130°; C5-C6-O7-H17 -177°,0.45
3,C1-C2-C3-C4 119°; C2-C3-C4-C5 115°; C4-C5-C6-O7 -141°; C5-C6-O7-H17 -179°,0.54
4,C1-C2-C3-C4 -124°; C2-C3-C4-C5 103°; C4-C5-C6-O7 -152°; C5-C6-O7-H17 179°,0.79
5,C1-C2-C3-C4 -127°; C2-C3-C4-C5 89°; C4-C5-C6-O7 -15°; C5-C6-O7-H17 -48°,0.82

## COCC[C@H](CO)COC

conformer,shape,energy above the lowest (kcal/mol)
1,C1-O2-C3-C4 180°; O2-C3-C4-C5 -56°; C3-C4-C5-C6 -54°; C4-C5-C6-O7 -51°; C5-C6-O7-H21 -50°; hydrogen bond O7-H···O9 2.02 Å,0.00
2,C1-O2-C3-C4 179°; O2-C3-C4-C5 -70°; C3-C4-C5-C6 78°; C4-C5-C6-O7 -76°; C5-C6-O7-H21 58°; hydrogen bond O7-H···O2 1.82 Å,0.32
3,C1-O2-C3-C4 -179°; O2-C3-C4-C5 -78°; C3-C4-C5-C6 -176°; C4-C5-C6-O7 163°; C5-C6-O7-H21 50°; hydrogen bond O7-H···O9 1.94 Å,1.55
4,C1-O2-C3-C4 180°; O2-C3-C4-C5 64°; C3-C4-C5-C6 50°; C4-C5-C6-O7 161°; C5-C6-O7-H21 44°; hydrogen bond O7-H···O9 1.96 Å,1.88
5,C1-O2-C3-C4 179°; O2-C3-C4-C5 -77°; C3-C4-C5-C6 51°; C4-C5-C6-O7 53°; C5-C6-O7-H21 -75°; hydrogen bond O7-H···O2 1.99 Å,1.97

## Nc1ccc(C[C@H](CC=O)c2ccccc2)cc1

conformer,shape,energy above the lowest (kcal/mol)
1,H19-N1-C2-C3 -27°; C4-C5-C6-C7 -95°; C5-C6-C7-C8 -171°; C6-C7-C8-C9 74°; C7-C8-C9-O10 5°,0.00
2,H19-N1-C2-C3 -26°; C4-C5-C6-C7 -69°; C5-C6-C7-C8 -61°; C6-C7-C8-C9 164°; C7-C8-C9-O10 -11°,0.60
3,H19-N1-C2-C3 -28°; C4-C5-C6-C7 89°; C5-C6-C7-C8 64°; C6-C7-C8-C9 67°; C7-C8-C9-O10 -119°,0.70
4,H19-N1-C2-C3 -27°; C4-C5-C6-C7 -91°; C5-C6-C7-C8 -173°; C6-C7-C8-C9 68°; C7-C8-C9-O10 -126°,0.93
5,H19-N1-C2-C3 -156°; C4-C5-C6-C7 -74°; C5-C6-C7-C8 -55°; C6-C7-C8-C9 -58°; C7-C8-C9-O10 8°,1.40

## O=C(CO)C[C@H](O)C1CC1

conformer,shape,energy above the lowest (kcal/mol)
1,O1-C2-C3-O4 2°; C2-C3-O4-H13 -3°; O1-C2-C5-C6 8°; C2-C5-C6-O7 -62°; C5-C6-O7-H17 63°; hydrogen bond O4-H···O1 2.03 Å; hydrogen bond O7-H···O1 2.12 Å,0.00
2,O1-C2-C3-O4 -1°; C2-C3-O4-H13 2°; O1-C2-C5-C6 -70°; C2-C5-C6-O7 -61°; C5-C6-O7-H17 -175°; hydrogen bond O4-H···O1 2.04 Å,0.26
3,O1-C2-C3-O4 0°; C2-C3-O4-H13 1°; O1-C2-C5-C6 -60°; C2-C5-C6-O7 63°; C5-C6-O7-H17 -37°; hydrogen bond O4-H···O1 2.04 Å; hydrogen bond O7-H···O1 2.01 Å,0.40
4,O1-C2-C3-O4 -4°; C2-C3-O4-H13 4°; O1-C2-C5-C6 -19°; C2-C5-C6-O7 63°; C5-C6-O7-H17 -61°; hydrogen bond O4-H···O1 2.03 Å; hydrogen bond O7-H···O1 2.10 Å,0.69
5,O1-C2-C3-O4 -179°; C2-C3-O4-H13 61°; O1-C2-C5-C6 90°; C2-C5-C6-O7 59°; C5-C6-O7-H17 -166°; hydrogen bond O4-H···O7 1.95 Å,1.45

## COC[C@H]1C(=O)N[C@H]1[S@](C)=O

conformer,shape,energy above the lowest (kcal/mol)
1,C1-O2-C3-C4 169°; O2-C3-C4-C5 -175°; N7-C8-S9-C10 -177°,0.00
2,C1-O2-C3-C4 -167°; O2-C3-C4-C5 -49°; N7-C8-S9-C10 -86°,0.49
3,C1-O2-C3-C4 -175°; O2-C3-C4-C5 -49°; N7-C8-S9-C10 6°,0.96
4,C1-O2-C3-C4 -82°; O2-C3-C4-C5 174°; N7-C8-S9-C10 175°,1.75
5,C1-O2-C3-C4 173°; O2-C3-C4-C5 -169°; N7-C8-S9-C10 -51°,1.81